Distorted molecules: calculated positions (nm) and forces (kJ/mol/nm, ±9); atoms in the order of the SMILES, hydrogens last

## COC(=O)[C@H](O)CC=O

Energy above the relaxed shape: 113.2 kJ/mol

17
positions, forces
C 0.1814 -0.0805 0.1628 -2915 -1384 4339
O 0.0600 -0.0088 0.1198 2530 -1115 312
C -0.0119 -0.0853 0.0425 -3206 500 -2149
O -0.0055 -0.2036 0.0140 611 1370 749
C -0.1378 0.0059 -0.0128 3988 -3110 -1769
O -0.1978 -0.0684 -0.1126 -742 -741 -589
C -0.0942 0.1345 -0.0689 3016 -283 1575
C 0.0180 0.1263 -0.1687 2233 -1648 101
O 0.0970 0.0316 -0.1812 -1662 1180 403
H 0.2400 -0.1252 0.0915 917 -465 -2210
H 0.2361 -0.0167 0.2293 167 564 -72
H 0.1426 -0.1706 0.2323 852 1844 -1503
H -0.1930 0.0130 0.0709 -2359 635 2696
H -0.1608 -0.1587 -0.1120 -67 502 185
H -0.1724 0.1795 -0.1139 -2583 1715 -1263
H -0.0554 0.1969 0.0149 -289 -8 -614
H 0.0448 0.2154 -0.2253 -492 442 -191

## CN(/C=C/S)CCO

Energy above the relaxed shape: 922.2 kJ/mol

19
positions, forces
C -0.0564 0.1333 -0.0735 9125 -387 264
N 0.0105 0.0093 -0.0083 -6130 468 -5990
C 0.1055 0.0070 0.0767 4591 7698 132
C 0.2065 0.1185 0.1012 -1021 -10322 1088
S 0.3262 0.0789 0.2161 2253 -962 -1890
C -0.0089 -0.1057 -0.1120 -10472 -8372 26090
C -0.1671 -0.1403 -0.0986 -3621 1210 -2180
O -0.2383 -0.1756 0.0444 5039 4831 -1433
H -0.1456 0.1249 -0.1167 -3081 -853 -1564
H 0.0411 0.1818 -0.1504 -3041 -1281 1704
H -0.0495 0.1944 0.0077 -624 2351 1769
H 0.1229 -0.0859 0.0905 2160 -5936 1939
H 0.1573 0.1955 0.0864 -3096 7975 -1168
H 0.2900 0.1213 0.3289 -1174 1109 2180
H 0.0167 -0.0775 -0.1823 7592 7145 -20675
H 0.0235 -0.1960 -0.0501 788 905 -1839
H -0.2508 -0.0530 -0.1609 2599 -1933 2165
H -0.1932 -0.2224 -0.1687 444 -61 997
H -0.1841 -0.0881 0.0955 -2333 -3586 -1592